# Proton affinities (computed, gas phase, 298.15 K, machine-learned potential, ±0.02 eV)

## C=C(C)COC(=O)OCNC(C)=O

| ion formed | atom | proton affinity (eV) |
| --- | --- | --- |
| C=C(C)COC(=O)OCNC(C)=[OH+] | O | 9.456 |

## C=C(C)COC(=O)OCS(C)(=O)=O

| ion formed | atom | proton affinity (eV) |
| --- | --- | --- |
| C=C(C)COC(=[OH+])OCS(C)(=O)=O | O | 8.741 |
| C=C(C)COC(=O)OCS(C)(=O)=[OH+] | O | 8.641 |
| C=C(C)C[OH+]C(=O)OCS(C)(=O)=O | O | 7.843 |
| C=C(C)COC(=O)[OH+]CS(C)(=O)=O | O | 7.770 |

## C=C(C)COC(=O)OCc1ccc(Cl)cc1

| ion formed | atom | proton affinity (eV) |
| --- | --- | --- |
| C=C(C)COC(=[OH+])OCc1ccc(Cl)cc1 | O | 8.842 |
| C=C(C)COC(=O)[OH+]Cc1ccc(Cl)cc1 | O | 8.039 |
| C=C(C)C[OH+]C(=O)OCc1ccc(Cl)cc1 | O | 8.033 |

## C=CCCOC(=O)OCC(=C)C

| ion formed | atom | proton affinity (eV) |
| --- | --- | --- |
| C=CCCOC(=[OH+])OCC(=C)C | O | 8.836 |
| C=CCC[OH+]C(=O)OCC(=C)C | O | 8.167 |
| C=CCCOC(=O)[OH+]CC(=C)C | O | 8.049 |

## C=CCCOC(=O)OCCCO

| ion formed | atom | proton affinity (eV) |
| --- | --- | --- |
| C=CCCOC(=[OH+])OCCCO | O | 9.096 |

## C=CCCOC(=O)OCCN

| ion formed | atom | proton affinity (eV) |
| --- | --- | --- |
| C=CCCOC(=O)OCC[NH3+] | N | 9.829 |

## C=CCOC(=O)OCC1CC1

| ion formed | atom | proton affinity (eV) |
| --- | --- | --- |
| C=CCOC(=[OH+])OCC1CC1 | O | 8.909 |
| C=CCOC(=O)[OH+]CC1CC1 | O | 8.080 |
| C=CC[OH+]C(=O)OCC1CC1 | O | 8.022 |

## C=CCOC(=O)OCN

| ion formed | atom | proton affinity (eV) |
| --- | --- | --- |
| C=CCOC(=O)OC[NH3+] | N | 9.259 |
| C=CCOC(=[OH+])OCN | O | 9.022 |